# Computed proton affinities (isolated molecules, 298.15 K, ±0.6 kcal/mol)

## CS(=O)(=O)c1nc2ccc(C(=O)O)cc2[nH]1

| ion formed | atom | proton affinity (kcal/mol) |
| --- | --- | --- |
| CS(=O)(=O)c1[nH]c2cc(C(=O)O)ccc2[nH+]1 | N | 215.5 |
| CS(=O)(=O)c1nc2ccc(C(O)=[OH+])cc2[nH]1 | O | 197.6 |
| CS(=O)(=[OH+])c1nc2ccc(C(=O)O)cc2[nH]1 | O | 192.0 |

## COC1CC(=O)NC1=O

| ion formed | atom | proton affinity (kcal/mol) |
| --- | --- | --- |
| COC1CC(=O)NC1=[OH+] | O | 198.4 |
| COC1CC(=[OH+])NC1=O | O | 196.1 |
| C[OH+]C1CC(=O)NC1=O | O | 186.7 |